Computed enthalpies of isomers (gas phase, 298.15 K):

C5H6N2O2 (±0.8 kJ/mol):

isomer: enthalpy above the lowest of these (kJ/mol)
C#CC[C@@H]1N[C@@H]1[N+](=O)[O-]: 9.8
C#CC[C@@H]1N[C@H]1[N+](=O)[O-]: 0.0

C13H12N2O (±3 kJ/mol):

C=Cc1ccc2ncccc2c1/C=N/OC: 298.2
C(=C\[C@@H]1CCc2cnoc21)/c1ccccn1: 289.8
C#Cc1cncc2ccc(C[C@@H](N)O)cc12: 199.2
O[C@@H](/N=C/c1ccccn1)c1ccccc1: 125.9
OCc1ccccc1/C=N/c1ccccn1: 108.8
O=C(Nc1ccc2ccccc2c1)[C@@H]1CN1: 95.9
NCc1cccc(C(=O)c2ccncc2)c1: 95.4
Cc1cc(CC(=O)c2ccccn2)ccn1: 72.3
C=Cc1ccc2c(NC(C)=O)nccc2c1: 40.3
Nc1ccccc1NC(=O)c1ccccc1: 3.4
O=C(Nc1ccccc1)Nc1ccccc1: 0.0

C8H9F3O (±2 kJ/mol):

FC(F)(F)OC=C=CCC1CC1: 162.1
FC(F)(F)OC=C=CC1CCC1: 150.5
CO/C=C/C=C/C=C/C(F)(F)F: 61.1
OC/C=C/C=C/C=C/C(F)(F)F: 40.1
C=C(C)CC(=O)/C=C/C(F)(F)F: 0.0

C8H11NO2 (±2 kJ/mol):

O=[N+]([O-])C1=CCC[C@@H]1C1CC1: 345.8
C#CC[C@@](O)(CCC#N)OC: 175.6
C#CCC[C@@](O)(C#N)CCO: 174.5
COC[C@@H](C=O)/C=C/CC#N: 135.2
OC[C@@H](NO)c1ccccc1: 130.4
O=C(O)C/C=C\C=N\C1CC1: 85.3
Cc1oc(C=O)cc1N(C)C: 85.2
C=CCC(=O)/C=C\NC(C)=O: 0.0